Isomers, computed (isolated molecules, 298.15 K)

C7H6F3NO4 (±3 kJ/mol):

{"isomer": "O=C(O)C[C@@H]1C(=O)NC(=O)[C@H]1C(F)(F)F", "relative_enthalpy_kj_per_mol": 0.0}
{"isomer": "CC(=O)[C@@H]1C(=O)NC(=O)[C@H]1OC(F)(F)F", "relative_enthalpy_kj_per_mol": 96.1}
{"isomer": "O=C1NC(=O)[C@@H](OC(F)(F)F)[C@@H]1[C@@H]1CO1", "relative_enthalpy_kj_per_mol": 219.1}

C10H18N4OS (±1.1 kJ/mol):

{"isomer": "C=C[C@@H]1S[C@@]2(C)NCN[C@@]2(/C=N/O)C[C@@H]1N", "relative_enthalpy_kj_per_mol": 0.0}
{"isomer": "C=C[C@@H]1S[C@@]2(C)NCN[C@@]2(/C=N\\O)C[C@@H]1N", "relative_enthalpy_kj_per_mol": 11.0}
{"isomer": "C=C[C@@H]1S[C@@]2(C)NCN[C@]2(/C=N/O)C[C@H]1N", "relative_enthalpy_kj_per_mol": 26.3}
{"isomer": "C=C[C@@H]1S[C@@]2(C)NCN[C@]2(/C=N\\O)C[C@H]1N", "relative_enthalpy_kj_per_mol": 30.6}

C6H7ClO3 (±0.8 kJ/mol):

{"isomer": "O=C(/C=C(\\O)[C@@H]1CO1)CCl", "relative_enthalpy_kj_per_mol": 0.0}
{"isomer": "O=C(/C=C(/O)[C@@H]1CO1)CCl", "relative_enthalpy_kj_per_mol": 23.7}